## Computed geometry and vibrations (isolated molecules, Å, at the energy minimum)

### O=C(O)[C@H]1CC[C@H]2CCC[C@]2(O[C@H]2Cc3ccoc32)C1, C16H20O4

Frequencies (harmonic, cm-1): 50, 53, 69, 90, 101, 114, 134, 166, 184, 203, 227, 248, 279, 324, 333, 369, 416, 440, 459, 466, 511, 538, 542, 593, 594, 609, 645, 663, 684, 709, 741, 748, 755, 779, 811, 827, 841, 862, 868, 883, 893, 918, 921, 950, 964, 974, 1002, 1010, 1025, 1030, 1064, 1070, 1099, 1103, 1120, 1125, 1127, 1136, 1148, 1156, 1167, 1189, 1191, 1209, 1221, 1237, 1251, 1263, 1264, 1289, 1311, 1316, 1324, 1330, 1336, 1340, 1353, 1374, 1381, 1390, 1406, 1414, 1418, 1430, 1480, 1481, 1489, 1492, 1497, 1502, 1503, 1518, 1668, 1812, 2989, 3025, 3034, 3046, 3048, 3053, 3059, 3060, 3064, 3071, 3095, 3098, 3101, 3107, 3108, 3121, 3128, 3258, 3286, 3732
Zero-point energy: 891.8 kJ/mol
Entropy at 298.15 K (vibrations below 60 cm^-1 counted as 60): 545.0 J/(mol K)
Rotational constants (GHz): 0.537, 0.320, 0.234

40
O=C(O)[C@H]1CC[C@H]2CCC[C@]2(O[C@H]2Cc3ccoc32)C1 C16H20O4
O 0.06 2.89 0.03
C 0.82 -2.63 0.77
C 2.27 0.76 2.09
H -0.18 -2.52 1.19
H -5.42 0.74 -1.53
H 1.31 -3.45 1.29
H 0.43 -0.32 2.43
H 1.41 -3.67 -1.07
C 1.89 0.78 -0.42
C -2.28 1.07 -0.67
C -2.15 -0.76 -1.62
C 0.51 2.25 1.13
C -1.07 0.26 -1.04
H -0.26 -3.14 -1.06
H 2.64 -1.52 0.72
H -2.17 -1.69 -1.06
O -0.07 2.29 2.18
C 1.09 -0.50 -0.28
C 1.85 1.59 0.88
H 0.57 -1.26 -2.27
C 0.75 -2.86 -0.76
H 2.93 0.51 -0.64
H 2.21 -1.57 -1.75
O -0.28 -0.18 0.03
H -0.81 3.25 0.26
H -4.70 3.04 -0.31
H -2.05 -0.96 -2.68
H 2.16 1.35 3.00
H 1.53 1.39 -1.25
H 2.55 2.43 0.77
O -2.76 2.28 -0.28
H 3.33 0.52 1.99
C -4.10 2.19 -0.60
H -0.46 0.71 -1.83
C 1.58 -1.32 0.92
C 1.17 -1.53 -1.41
C 1.48 -0.55 2.21
H 1.86 -1.14 3.05
C -4.43 1.01 -1.20
C -3.20 0.28 -1.22

### O=C(O)[C@H]1CC[C@H]2CCC[C@@]2(O[C@@H]2Cc3ccoc32)C1, C16H20O4

Frequencies (harmonic, cm-1): 20, 26, 40, 53, 77, 108, 139, 147, 171, 188, 211, 228, 254, 268, 317, 353, 374, 402, 460, 474, 516, 534, 583, 597, 601, 602, 634, 659, 662, 712, 744, 749, 771, 799, 814, 819, 851, 862, 867, 895, 911, 919, 923, 938, 953, 986, 1012, 1015, 1032, 1041, 1053, 1061, 1069, 1092, 1110, 1134, 1136, 1143, 1156, 1173, 1185, 1189, 1207, 1209, 1232, 1240, 1265, 1266, 1280, 1289, 1302, 1324, 1330, 1335, 1342, 1344, 1366, 1371, 1383, 1386, 1403, 1407, 1416, 1434, 1481, 1488, 1490, 1494, 1498, 1501, 1510, 1525, 1662, 1813, 3030, 3039, 3039, 3043, 3046, 3051, 3057, 3063, 3068, 3076, 3081, 3090, 3091, 3099, 3102, 3119, 3127, 3258, 3285, 3771
Zero-point energy: 890.9 kJ/mol
Entropy at 298.15 K (vibrations below 60 cm^-1 counted as 60): 561.1 J/(mol K)
Rotational constants (GHz): 0.491, 0.233, 0.181

40
O=C(O)[C@H]1CC[C@H]2CCC[C@@]2(O[C@@H]2Cc3ccoc32)C1 C16H20O4
O -3.22 2.06 -1.50
H 0.19 0.26 2.55
O 2.40 2.48 -2.67
H 2.40 -0.78 -2.87
H 1.28 -2.20 3.16
C -3.84 1.02 0.41
H 0.93 1.57 0.41
H 2.30 -0.86 2.66
C 1.48 -1.51 2.34
C 0.31 -0.49 0.48
C 2.19 -0.78 -1.80
C 2.56 1.68 -1.78
C 1.31 0.60 0.11
C 1.86 -2.25 1.04
C -2.85 1.28 -0.45
H -2.99 -0.72 1.51
H -0.67 -1.24 2.22
H 4.23 2.41 -1.36
H 2.85 -1.94 0.69
C 1.21 -1.89 -1.45
O -0.95 -0.25 -0.15
O 3.68 1.69 -1.02
C 1.61 0.58 -1.39
H -6.01 1.73 0.26
H -2.83 0.83 2.39
C 0.23 -0.68 2.00
H 0.32 -1.78 -2.07
C 0.79 -1.87 0.01
H -5.07 2.83 -2.03
C -4.56 2.27 -1.26
H 0.70 0.76 -1.95
C -5.00 1.69 -0.11
C -2.90 0.36 1.41
H 3.15 -0.92 -1.29
H 2.24 0.44 0.66
C -1.72 0.78 0.41
H -1.10 1.57 0.83
H -0.07 -2.53 0.14
H 1.90 -3.33 1.17
H 1.66 -2.86 -1.69

### C[C@H](CC#N)[N+](=O)[O-], C4H6N2O2

Frequencies (harmonic, cm-1): 29, 75, 134, 238, 251, 301, 340, 368, 452, 555, 700, 736, 869, 904, 927, 971, 1084, 1122, 1168, 1259, 1300, 1360, 1388, 1397, 1430, 1476, 1503, 1511, 1616, 2303, 3056, 3084, 3120, 3138, 3145, 3154
Zero-point energy: 277.9 kJ/mol
Entropy at 298.15 K (vibrations below 60 cm^-1 counted as 60): 376.1 J/(mol K)
Rotational constants (GHz): 4.689, 1.187, 1.076

14
C[C@H](CC#N)[N+](=O)[O-] C4H6N2O2
H -1.30 1.48 -0.12
N -2.89 -1.00 0.88
C -0.28 -0.98 0.71
H 0.25 1.75 0.69
O 2.31 -0.42 0.35
C -1.74 -1.01 0.82
H 0.15 -0.62 1.64
C 0.13 -0.07 -0.45
H 0.08 -2.00 0.54
H -0.28 -0.43 -1.39
O 2.05 0.08 -1.75
H 0.11 1.99 -1.07
C -0.22 1.39 -0.22
N 1.62 -0.16 -0.63

### CC(C)(C)[C@]12O[C@H]1CCC[C@H]2O, C10H18O2

Frequencies (harmonic, cm-1): 62, 98, 160, 207, 223, 252, 259, 270, 289, 309, 322, 340, 366, 404, 417, 446, 464, 510, 566, 596, 648, 718, 812, 830, 857, 892, 915, 948, 953, 955, 964, 965, 1019, 1043, 1057, 1066, 1084, 1102, 1119, 1185, 1201, 1219, 1254, 1259, 1272, 1307, 1314, 1331, 1371, 1376, 1394, 1400, 1402, 1409, 1431, 1443, 1475, 1480, 1487, 1490, 1493, 1496, 1508, 1512, 1516, 1530, 3018, 3027, 3028, 3036, 3040, 3053, 3074, 3085, 3094, 3100, 3102, 3107, 3111, 3113, 3126, 3130, 3146, 3772
Zero-point energy: 707.1 kJ/mol
Entropy at 298.15 K (vibrations below 60 cm^-1 counted as 60): 442.2 J/(mol K)
Rotational constants (GHz): 1.478, 0.799, 0.693

30
CC(C)(C)[C@]12O[C@H]1CCC[C@H]2O C10H18O2
H 1.19 -2.03 1.70
H -1.41 2.66 1.45
H 2.32 -2.48 -0.97
H -1.34 -0.40 2.05
O -0.76 0.33 2.30
H -3.20 2.24 -0.21
H -2.99 0.81 0.77
H 0.68 1.33 1.33
H 1.15 -1.75 -2.04
H 2.30 1.15 -0.02
C -2.20 0.63 -1.23
H 1.88 0.60 -1.64
H 1.82 -0.42 2.01
H -0.69 2.58 -0.16
C -1.08 -0.35 -1.02
C -1.21 2.00 0.60
C 2.23 0.27 -0.66
O -1.16 -1.19 0.14
C -2.50 1.44 0.03
C 1.34 -2.02 -1.01
H -0.79 -0.90 -1.91
H -1.91 1.30 -2.04
C 1.31 -0.80 -0.08
C 1.82 -1.24 1.30
C -0.28 0.89 1.09
H 0.60 -2.76 -0.70
H -3.09 0.09 -1.57
H 2.83 -1.62 1.21
C -0.09 -0.22 0.05
H 3.24 -0.13 -0.78

### CC(C)(C)[C@]12O[C@H]1CCC[C@@H]2O, C10H18O2

Frequencies (harmonic, cm-1): 69, 94, 179, 204, 219, 245, 254, 267, 280, 301, 308, 330, 342, 388, 398, 428, 464, 492, 557, 574, 593, 749, 804, 823, 869, 881, 916, 943, 953, 956, 964, 997, 1003, 1046, 1054, 1061, 1075, 1117, 1131, 1173, 1207, 1224, 1249, 1256, 1263, 1298, 1304, 1341, 1367, 1378, 1389, 1397, 1402, 1407, 1429, 1447, 1473, 1483, 1488, 1491, 1494, 1500, 1504, 1510, 1517, 1533, 3014, 3030, 3032, 3034, 3035, 3042, 3050, 3082, 3090, 3096, 3102, 3102, 3110, 3124, 3131, 3138, 3149, 3835
Zero-point energy: 706.1 kJ/mol
Entropy at 298.15 K (vibrations below 60 cm^-1 counted as 60): 444.1 J/(mol K)
Rotational constants (GHz): 1.485, 0.821, 0.682

30
CC(C)(C)[C@]12O[C@H]1CCC[C@@H]2O C10H18O2
H 1.88 -2.08 0.74
H -2.33 -1.67 0.78
H -0.34 -2.09 -0.33
H -1.41 2.47 -1.68
H 0.49 -1.97 1.83
C 1.41 -1.48 1.52
C -2.20 0.46 -1.72
C 1.14 -0.05 1.04
H -1.05 -1.21 -2.46
H -2.76 0.70 -0.81
C 0.45 0.75 2.14
H 3.04 0.05 -0.03
H -2.48 -1.68 -1.55
H 2.40 1.63 0.42
H 3.09 0.60 1.65
C 0.13 1.15 -1.04
C -1.07 1.46 -1.90
H 0.72 2.02 -0.74
C -1.66 -0.96 -1.59
C 2.50 0.60 0.74
H 0.29 1.78 1.83
H -0.73 1.46 -2.94
H 2.08 -1.45 2.38
H -2.90 0.53 -2.55
O 0.96 0.06 -1.47
C -0.83 -1.11 -0.32
C 0.26 -0.06 -0.22
H -0.51 0.31 2.41
O -1.65 -0.99 0.84
H 1.08 0.76 3.03

### C=CCN(CC(C)C)[C@H]1NCc2nn(C(N)=O)cc2[C@H]1N, C14H24N6O

Frequencies (harmonic, cm-1): 30, 43, 58, 69, 72, 77, 87, 116, 135, 155, 164, 196, 206, 216, 228, 236, 257, 265, 275, 280, 303, 328, 371, 381, 393, 415, 425, 446, 458, 505, 512, 565, 598, 611, 631, 648, 680, 693, 699, 756, 767, 800, 838, 852, 863, 888, 896, 922, 934, 936, 937, 943, 973, 980, 989, 998, 1011, 1028, 1085, 1107, 1111, 1125, 1130, 1138, 1147, 1159, 1183, 1202, 1209, 1218, 1238, 1281, 1285, 1293, 1312, 1316, 1329, 1337, 1346, 1354, 1358, 1371, 1379, 1388, 1399, 1407, 1415, 1418, 1431, 1462, 1480, 1487, 1489, 1494, 1501, 1508, 1509, 1510, 1519, 1521, 1601, 1623, 1634, 1693, 1813, 2910, 2942, 2964, 3009, 3026, 3028, 3039, 3041, 3065, 3097, 3104, 3105, 3111, 3114, 3117, 3138, 3158, 3232, 3276, 3483, 3506, 3603, 3606, 3760
Zero-point energy: 1022.1 kJ/mol
Entropy at 298.15 K (vibrations below 60 cm^-1 counted as 60): 635.0 J/(mol K)
Rotational constants (GHz): 0.660, 0.147, 0.128

45
C=CCN(CC(C)C)[C@H]1NCc2nn(C(N)=O)cc2[C@H]1N C14H24N6O
N -0.45 3.53 -2.67
N -0.02 -0.88 -1.89
C -0.57 4.84 -3.19
H -0.14 -0.28 -3.89
H -2.60 1.05 0.03
C -0.46 1.82 -1.31
N -1.94 0.30 -0.14
H 2.18 -2.38 0.06
H 1.42 0.01 -3.13
H 1.03 -0.85 4.44
N 0.31 -1.41 0.42
C 0.36 -0.35 -0.59
H -0.28 -4.08 0.82
H -0.55 -2.62 3.47
C -0.57 0.82 -0.21
C 0.77 -3.79 0.81
H 1.44 -0.05 1.59
H -0.30 5.81 -4.94
H 1.41 -1.71 2.17
C -0.70 3.16 -1.38
O -0.91 5.76 -2.47
H -0.94 0.19 2.37
H 0.97 0.80 3.83
C 0.34 0.05 -2.97
C -0.06 1.45 -2.62
H -0.23 1.27 0.73
H 1.38 -5.40 2.03
H -0.37 0.16 4.78
H -1.62 -2.21 2.14
H -2.02 -0.38 0.60
C 1.66 -4.51 1.49
H 2.71 -4.23 1.50
C 0.79 -0.93 1.73
H -1.94 -1.57 3.77
N -0.27 4.91 -4.50
H 1.38 0.05 -0.68
H -1.02 3.90 -0.66
C -0.30 -0.60 2.75
H 0.03 4.09 -4.98
H -1.03 -0.99 -1.88
H 0.86 -2.77 -1.04
C 1.10 -2.58 -0.00
C -1.16 -1.82 3.05
N -0.05 2.49 -3.44
C 0.37 -0.09 4.03